Conformers (calculated, isolated molecules, atoms numbered as in the SMILES, hydrogens last, from a machine-learned potential, ±0.1 kcal/mol):

FC(F)(F)O[C@@H](Br)Cc1ccncc1:

| conformer | shape | relative energy (kcal/mol) |
| --- | --- | --- |
| 1 | F1-C2-O5-C6 61°; C2-O5-C6-Br7 97°; O5-C6-C8-C9 67°; C6-C8-C9-C10 87° | 0.00 |
| 2 | F1-C2-O5-C6 -178°; C2-O5-C6-Br7 98°; O5-C6-C8-C9 176°; C6-C8-C9-C10 106° | 0.54 |
| 3 | F1-C2-O5-C6 -59°; C2-O5-C6-Br7 94°; O5-C6-C8-C9 -58°; C6-C8-C9-C10 -99° | 1.00 |
| 4 | F1-C2-O5-C6 165°; C2-O5-C6-Br7 -85°; O5-C6-C8-C9 166°; C6-C8-C9-C10 101° | 3.05 |

FC(F)(F)OC[C@@H](Br)[C@@H]1CO1:

| conformer | shape | relative energy (kcal/mol) |
| --- | --- | --- |
| 1 | F1-C2-O5-C6 180°; C2-O5-C6-C7 177°; O5-C6-C7-Br8 -65°; C6-C7-C9-C10 142° | 0.00 |
| 2 | F1-C2-O5-C6 62°; C2-O5-C6-C7 -174°; O5-C6-C7-Br8 67°; C6-C7-C9-C10 145° | 0.16 |
| 3 | F1-C2-O5-C6 -57°; C2-O5-C6-C7 101°; O5-C6-C7-Br8 63°; C6-C7-C9-C10 143° | 0.72 |
| 4 | F1-C2-O5-C6 59°; C2-O5-C6-C7 177°; O5-C6-C7-Br8 163°; C6-C7-C9-C10 23° | 0.87 |
| 5 | F1-C2-O5-C6 176°; C2-O5-C6-C7 -94°; O5-C6-C7-Br8 -175°; C6-C7-C9-C10 156° | 0.96 |

FC(F)(F)OC[C@@H](Br)c1ccco1:

| conformer | shape | relative energy (kcal/mol) |
| --- | --- | --- |
| 1 | F1-C2-O5-C6 58°; C2-O5-C6-C7 170°; O5-C6-C7-Br8 174°; C6-C7-C9-C10 133° | 0.00 |
| 2 | F1-C2-O5-C6 57°; C2-O5-C6-C7 -96°; O5-C6-C7-Br8 -179°; C6-C7-C9-C10 137° | 0.03 |
| 3 | F1-C2-O5-C6 -63°; C2-O5-C6-C7 169°; O5-C6-C7-Br8 172°; C6-C7-C9-C10 -16° | 0.50 |
| 4 | F1-C2-O5-C6 62°; C2-O5-C6-C7 -169°; O5-C6-C7-Br8 66°; C6-C7-C9-C10 134° | 0.77 |
| 5 | F1-C2-O5-C6 -55°; C2-O5-C6-C7 97°; O5-C6-C7-Br8 60°; C6-C7-C9-C10 132° | 1.16 |

FC(F)(F)c1ccc([C@@H](Br)CCCl)cc1:

| conformer | shape | relative energy (kcal/mol) |
| --- | --- | --- |
| 1 | F1-C2-C5-C6 87°; C7-C8-C9-Br10 122°; C8-C9-C11-C12 57°; C9-C11-C12-Cl13 62° | 0.00 |
| 2 | F1-C2-C5-C6 76°; C7-C8-C9-Br10 -62°; C8-C9-C11-C12 174°; C9-C11-C12-Cl13 -61° | 0.07 |
| 3 | F1-C2-C5-C6 -100°; C7-C8-C9-Br10 117°; C8-C9-C11-C12 175°; C9-C11-C12-Cl13 -175° | 1.34 |
| 4 | F1-C2-C5-C6 87°; C7-C8-C9-Br10 -69°; C8-C9-C11-C12 60°; C9-C11-C12-Cl13 179° | 1.51 |
| 5 | F1-C2-C5-C6 -152°; C7-C8-C9-Br10 142°; C8-C9-C11-C12 -60°; C9-C11-C12-Cl13 -178° | 2.27 |

FC(F)(F)c1ccc(C[C@@H](Br)c2cccs2)cc1:

| conformer | shape | relative energy (kcal/mol) |
| --- | --- | --- |
| 1 | F1-C2-C5-C6 72°; C7-C8-C9-C10 94°; C8-C9-C10-Br11 173°; C9-C10-C12-C13 114° | 0.00 |
| 2 | F1-C2-C5-C6 -30°; C7-C8-C9-C10 92°; C8-C9-C10-Br11 174°; C9-C10-C12-C13 -63° | 0.62 |
| 3 | F1-C2-C5-C6 123°; C7-C8-C9-C10 -103°; C8-C9-C10-Br11 65°; C9-C10-C12-C13 130° | 0.96 |
| 4 | F1-C2-C5-C6 115°; C7-C8-C9-C10 95°; C8-C9-C10-Br11 -68°; C9-C10-C12-C13 -93° | 1.19 |
| 5 | F1-C2-C5-C6 -162°; C7-C8-C9-C10 94°; C8-C9-C10-Br11 -69°; C9-C10-C12-C13 -91° | 1.20 |

FC(F)(F)c1ccc(C[C@@H](S)Br)cc1:

| conformer | shape | relative energy (kcal/mol) |
| --- | --- | --- |
| 1 | F1-C2-C5-C6 -32°; C7-C8-C9-C10 91°; C8-C9-C10-S11 -59°; C9-C10-S11-H20 58° | 0.00 |
| 2 | F1-C2-C5-C6 -3°; C7-C8-C9-C10 -88°; C8-C9-C10-S11 -59°; C9-C10-S11-H20 58° | 0.02 |
| 3 | F1-C2-C5-C6 90°; C7-C8-C9-C10 100°; C8-C9-C10-S11 170°; C9-C10-S11-H20 -179° | 0.31 |
| 4 | F1-C2-C5-C6 152°; C7-C8-C9-C10 76°; C8-C9-C10-S11 66°; C9-C10-S11-H20 -61° | 0.56 |
| 5 | F1-C2-C5-C6 -32°; C7-C8-C9-C10 79°; C8-C9-C10-S11 66°; C9-C10-S11-H20 60° | 0.57 |